Calculated geometry and vibrations (isolated molecules, Å, at the energy minimum)

**CNc1cc2c(c(N)c1OC)[C@H](C)CN2, C11H17N3O**

Vibrational wavenumbers, cm⁻¹: 73, 83, 94, 119, 146, 173, 186, 198, 211, 234, 240, 258, 284, 325, 338, 366, 385, 415, 436, 477, 526, 565, 579, 599, 630, 696, 712, 716, 739, 779, 798, 815, 834, 890, 966, 994, 1026, 1051, 1055, 1091, 1119, 1140, 1150, 1163, 1186, 1188, 1211, 1216, 1226, 1248, 1259, 1291, 1323, 1351, 1362, 1402, 1407, 1435, 1462, 1474, 1488, 1499, 1500, 1500, 1505, 1517, 1520, 1528, 1532, 1554, 1635, 1668, 1676, 2995, 2999, 3025, 3030, 3034, 3080, 3091, 3099, 3108, 3117, 3134, 3138, 3205, 3542, 3587, 3592, 3648
Zero-point energy: 173.4 kcal/mol
Entropy at 298.15 K (vibrations below 60 cm^-1 counted as 60): 501.7 J/(mol K)
Rotational constants (GHz): 0.914, 0.484, 0.340

32
CNc1cc2c(c(N)c1OC)[C@H](C)CN2 C11H17N3O
C -0.158 2.865 -2.815
N -0.032 2.671 -1.387
C -0.121 1.386 -0.868
C 0.064 0.240 -1.650
C -0.020 -0.993 -1.015
C -0.292 -1.124 0.342
C -0.467 0.012 1.124
N -0.682 -0.054 2.503
C -0.378 1.258 0.504
O -0.594 2.403 1.256
C 0.620 2.893 1.829
C -0.239 -2.582 0.721
C 1.090 -2.942 1.384
C -0.398 -3.237 -0.664
N 0.194 -2.258 -1.587
H -0.192 3.932 -3.018
H 0.710 2.457 -3.330
H -1.055 2.396 -3.233
H -0.544 3.332 -0.825
H 0.270 0.311 -2.708
H -1.167 0.759 2.851
H -1.127 -0.907 2.800
H 0.365 3.790 2.386
H 1.339 3.135 1.045
H 1.050 2.149 2.500
H -1.065 -2.881 1.372
H 1.126 -4.001 1.644
H 1.240 -2.357 2.291
H 1.912 -2.724 0.702
H 0.119 -4.194 -0.731
H -1.461 -3.390 -0.880
H -0.106 -2.345 -2.545

**O=CC/C=C/CC(=O)O, C6H8O3**

Vibrational wavenumbers, cm⁻¹: 29, 42, 78, 86, 141, 223, 280, 323, 377, 521, 534, 622, 660, 697, 721, 811, 884, 916, 959, 990, 1022, 1110, 1127, 1161, 1207, 1243, 1298, 1318, 1336, 1372, 1417, 1423, 1452, 1459, 1738, 1783, 1820, 2925, 3014, 3041, 3067, 3105, 3161, 3168, 3769
Zero-point energy: 83.5 kcal/mol
Entropy at 298.15 K (vibrations below 60 cm^-1 counted as 60): 414.6 J/(mol K)
Rotational constants (GHz): 5.527, 0.558, 0.519

17
O=CC/C=C/CC(=O)O C6H8O3
O 1.449 -1.950 -2.645
C 1.761 -2.355 -1.553
C 1.166 -1.862 -0.258
C 0.156 -0.778 -0.433
C 0.213 0.393 0.196
C -0.801 1.474 0.013
C -1.392 1.939 1.318
O -0.993 1.655 2.416
O -2.444 2.758 1.115
H 2.523 -3.148 -1.446
H 0.726 -2.740 0.230
H 1.986 -1.544 0.391
H -0.656 -0.978 -1.124
H 1.023 0.599 0.886
H -0.355 2.356 -0.453
H -1.610 1.156 -0.643
H -2.751 3.025 1.990

**O=CC/C=C\CC(=O)O, C6H8O3**

Vibrational wavenumbers, cm⁻¹: 63, 81, 133, 147, 164, 235, 253, 413, 446, 530, 606, 640, 714, 742, 768, 834, 867, 908, 950, 1003, 1010, 1042, 1100, 1177, 1234, 1272, 1296, 1307, 1355, 1391, 1418, 1436, 1464, 1480, 1710, 1775, 1835, 2969, 3020, 3063, 3089, 3123, 3162, 3184, 3617
Zero-point energy: 84.4 kcal/mol
Entropy at 298.15 K (vibrations below 60 cm^-1 counted as 60): 395.9 J/(mol K)
Rotational constants (GHz): 2.915, 1.090, 0.875

17
O=CC/C=C\CC(=O)O C6H8O3
O -0.689 -1.108 1.624
C -0.308 -1.964 0.860
C 0.582 -1.724 -0.333
C 1.394 -0.464 -0.288
C 0.932 0.769 -0.500
C -0.487 1.141 -0.807
C -1.024 2.127 0.223
O -1.343 3.251 -0.049
O -1.107 1.664 1.476
H -0.644 -3.004 0.998
H -0.091 -1.739 -1.198
H 1.221 -2.599 -0.448
H 2.444 -0.583 -0.052
H 1.630 1.595 -0.437
H -0.556 1.639 -1.772
H -1.133 0.262 -0.819
H -0.821 0.736 1.522